A relaxed molecule, computed positions (Å). Atoms in the order of the SMILES, hydrogens last

# CC#C[C@@H]1CCC=C[C@H]1c1ccncc1

Bonds of each atom but hydrogen, with their lengths:
C1: C2 1.461, H16 1.089, H17 1.088, H18 1.089
C2: C1 1.461, C3 1.206
C3: C2 1.206, C4 1.462
C4: C3 1.462, C5 1.531, C9 1.544, H19 1.096
C5: C4 1.531, C6 1.523, H20 1.092, H21 1.089
C6: C5 1.523, C7 1.500, H22 1.091, H23 1.095
C7: C6 1.500, C8 1.335, H24 1.083
C8: C7 1.335, C9 1.507, H25 1.085
C9: C4 1.544, C8 1.507, C10 1.508, H26 1.096
C10: C9 1.508, C11 1.390, C15 1.393
C11: C10 1.390, C12 1.390, H27 1.082
C12: C11 1.390, N13 1.335, H28 1.083
N13: C12 1.335, C14 1.336
C14: N13 1.336, C15 1.389, H29 1.083
C15: C10 1.393, C14 1.389, H30 1.082

30
CC#C[C@@H]1CCC=C[C@H]1c1ccncc1
C 1.910 -0.310 -3.667
C 1.185 0.176 -2.496
C 0.570 0.565 -1.534
C -0.149 1.036 -0.351
C 0.071 2.532 -0.111
C -0.824 3.032 1.015
C -0.803 2.105 2.194
C -0.303 0.868 2.146
C 0.267 0.236 0.902
C -0.146 -1.208 0.772
C 0.764 -2.194 0.409
C 0.326 -3.505 0.264
N -0.937 -3.893 0.452
C -1.807 -2.940 0.800
C -1.466 -1.605 0.974
H 2.436 -1.235 -3.437
H 2.642 0.423 -4.001
H 1.224 -0.505 -4.490
H -1.221 0.868 -0.506
H 1.121 2.688 0.146
H -0.122 3.082 -1.031
H -0.508 4.028 1.329
H -1.853 3.143 0.658
H -1.211 2.470 3.128
H -0.300 0.257 3.042
H 1.361 0.264 0.958
H 1.802 -1.945 0.234
H 1.024 -4.284 -0.016
H -2.829 -3.263 0.952
H -2.221 -0.886 1.265